Computed bonds broken and formed (isolated molecules, 298.15 K, bond dissociation enthalpies in kcal/mol, ±0.5 kcal/mol)

COC(=O)C1COO1 + OO (hydrogen peroxide) → OC1COO1 + COC(=O)O; broken C-C in COC(=O)C1COO1 86.9, O-O in OO (hydrogen peroxide) 50.1; formed C-O in OC1COO1 101.0, C-O in COC(=O)O 111.9; ΔH 137.0 - 212.9 = -75.9 kcal/mol